Calculated conformers (isolated molecules, atoms numbered as in the SMILES, hydrogens last, ±0.4 kJ/mol)

**COC#CCS(C)(=O)=O**

conformer: shape | relative energy (kJ/mol)
- 1: C4-C5-S6-C7 -58° | 0.00
- 2: C4-C5-S6-C7 180° | 9.22

**CN(/C=C/S(C)(=O)=O)Cc1ccc(F)cc1**

- 1: C1-N2-C3-C4 -6°; C3-C4-S5-C6 108°; C1-N2-C9-C10 -61°; N2-C9-C10-C11 118° | 0.00
- 2: C1-N2-C3-C4 -5°; C3-C4-S5-C6 107°; C1-N2-C9-C10 -61°; N2-C9-C10-C11 132° | 0.03
- 3: C1-N2-C3-C4 -7°; C3-C4-S5-C6 -113°; C1-N2-C9-C10 -66°; N2-C9-C10-C11 -74° | 2.27
- 4: C1-N2-C3-C4 3°; C3-C4-S5-C6 -109°; C1-N2-C9-C10 -64°; N2-C9-C10-C11 -45° | 2.64
- 5: C1-N2-C3-C4 -165°; C3-C4-S5-C6 109°; C1-N2-C9-C10 -129°; N2-C9-C10-C11 36° | 5.37